Vibrations (computed, gas phase, harmonic):

CC(=O)C(=C=O)CC(C)(C)C, C9H14O2:

Frequencies (harmonic, cm-1): 46, 50, 71, 90, 121, 144, 213, 240, 276, 284, 287, 316, 344, 380, 402, 430, 483, 530, 556, 608, 646, 751, 761, 878, 928, 952, 954, 960, 982, 1042, 1044, 1054, 1100, 1190, 1242, 1286, 1304, 1316, 1355, 1392, 1401, 1401, 1406, 1429, 1468, 1474, 1485, 1491, 1492, 1493, 1512, 1514, 1524, 1729, 2166, 3022, 3025, 3031, 3038, 3043, 3093, 3096, 3100, 3101, 3104, 3107, 3114, 3118, 3164
Zero-point energy: 133.2 kcal/mol
Entropy at 298.15 K (vibrations below 60 cm^-1 counted as 60): 469.7 J/(mol K)
Rotational constants (GHz): 1.502, 0.823, 0.620

CC(=O)C(=C=O)CC(F)(F)F, C6H5F3O2:

Frequencies (harmonic, cm-1): 30, 56, 62, 90, 102, 145, 233, 277, 327, 368, 439, 524, 540, 549, 559, 593, 643, 666, 778, 849, 907, 982, 1047, 1074, 1153, 1196, 1284, 1298, 1321, 1392, 1403, 1404, 1471, 1475, 1491, 1741, 2186, 3045, 3082, 3116, 3143, 3169
Zero-point energy: 66.1 kcal/mol
Entropy at 298.15 K (vibrations below 60 cm^-1 counted as 60): 442.9 J/(mol K)
Rotational constants (GHz): 1.609, 0.810, 0.617

CC(=O)C(=C=O)CCC(=O)O, C7H8O4:

Frequencies (harmonic, cm-1): 36, 40, 52, 82, 100, 144, 150, 211, 299, 333, 419, 500, 518, 530, 557, 609, 632, 649, 659, 696, 808, 929, 944, 996, 1046, 1059, 1103, 1167, 1212, 1262, 1319, 1322, 1366, 1401, 1408, 1432, 1466, 1471, 1476, 1491, 1718, 1806, 2183, 3044, 3059, 3075, 3108, 3115, 3130, 3166, 3770
Zero-point energy: 90.2 kcal/mol
Entropy at 298.15 K (vibrations below 60 cm^-1 counted as 60): 453.9 J/(mol K)
Rotational constants (GHz): 1.574, 0.782, 0.615

CC(=O)C(=C=O)COc1ccccc1, C11H10O3:

Frequencies (harmonic, cm-1): 30, 33, 49, 76, 105, 122, 157, 188, 242, 305, 340, 415, 422, 488, 518, 531, 564, 574, 616, 625, 646, 707, 760, 768, 795, 847, 916, 949, 985, 1000, 1004, 1014, 1042, 1047, 1067, 1104, 1121, 1170, 1200, 1246, 1291, 1309, 1330, 1364, 1377, 1399, 1403, 1475, 1490, 1492, 1520, 1535, 1640, 1650, 1727, 2178, 3044, 3068, 3115, 3131, 3168, 3184, 3192, 3204, 3211, 3216
Zero-point energy: 116.5 kcal/mol
Entropy at 298.15 K (vibrations below 60 cm^-1 counted as 60): 480.2 J/(mol K)
Rotational constants (GHz): 1.105, 0.465, 0.403

CC(=O)CC(=C=O)C(C)C, C8H12O2:

Frequencies (harmonic, cm-1): 20, 48, 59, 103, 108, 144, 207, 250, 252, 295, 362, 389, 406, 468, 512, 523, 595, 673, 719, 807, 891, 906, 935, 977, 1017, 1036, 1092, 1142, 1165, 1180, 1231, 1269, 1300, 1352, 1355, 1394, 1403, 1418, 1427, 1469, 1477, 1485, 1495, 1502, 1512, 1522, 1772, 2172, 3002, 3032, 3034, 3043, 3052, 3105, 3109, 3110, 3114, 3122, 3125, 3165
Zero-point energy: 115.6 kcal/mol
Entropy at 298.15 K (vibrations below 60 cm^-1 counted as 60): 451.9 J/(mol K)
Rotational constants (GHz): 1.607, 1.008, 0.742

CC(=O)CC(=C=O)C[C@H]1CO1, C8H10O3:

Frequencies (harmonic, cm-1): 52, 70, 84, 111, 146, 148, 170, 213, 296, 333, 369, 386, 465, 521, 582, 596, 686, 764, 807, 819, 851, 874, 925, 982, 995, 1039, 1062, 1109, 1167, 1182, 1185, 1215, 1225, 1259, 1298, 1350, 1358, 1394, 1436, 1443, 1459, 1474, 1476, 1488, 1533, 1780, 2181, 3025, 3027, 3043, 3078, 3098, 3117, 3118, 3125, 3164, 3220
Zero-point energy: 104.9 kcal/mol
Entropy at 298.15 K (vibrations below 60 cm^-1 counted as 60): 443.5 J/(mol K)
Rotational constants (GHz): 1.271, 1.083, 0.749